Tautomeric equilibria, computed (gas phase, 298.15 K, ±1.5 to 4 kJ/mol)

tautomer A: tautomer B; ΔH (A to B) (kJ/mol); ΔG (A to B) (kJ/mol); B at equilibrium (%)
- CCCN=C(O)OCC(=N)O: CCCNC(=O)OCC(N)=O; -124; -128; >99
- CCCN=C(O)OCC(N)=O: CCCNC(=O)OCC(N)=O; -81; -83; >99
- CCCN=C(O)OC=C(N)O: CCCNC(=O)OCC(N)=O; -195; -194; >99
- CCCNC(=O)OC=C(N)O: CCCNC(=O)OCC(N)=O; -108; -105; >99
- CC(=O)n1nc(C(N)(CS)c2nn[nH]n2)c2c1NCC2: CC(=O)n1nc(C(N)(CS)c2nnn[nH]2)c2c1NCC2; -8; -7; 94
- C=C(O)N1N=C(C(N)(CS)c2nn[nH]n2)C2CCN=C21: CC(=O)n1nc(C(N)(CS)c2nnn[nH]2)c2c1NCC2; -129; -133; >99
- C=C(O)n1nc(C(N)(CS)c2nnn[nH]2)c2c1NCC2: CC(=O)n1nc(C(N)(CS)c2nnn[nH]2)c2c1NCC2; -81; -84; >99
- C=C(O)N1NC(C(N)(CS)c2nnn[nH]2)=C2CCN=C21: CC(=O)n1nc(C(N)(CS)c2nnn[nH]2)c2c1NCC2; -150; -153; >99
- [N-]=[N+]=CC(O)=Cc1ccc([N+](=O)[O-])cc1: [N-]=[N+]=CC(=O)Cc1ccc([N+](=O)[O-])cc1; -49; -50; >99
- CS(=O)(=O)CC(O)=Nc1ccccc1: CS(=O)(=O)CC(=O)Nc1ccccc1; -53; -54; >99
- CS(=O)(=O)C=C(O)Nc1ccccc1: CS(=O)(=O)CC(=O)Nc1ccccc1; -61; -62; >99
- O=CC1C=CC2=NC(C(=O)O)=NC2=C1: O=Cc1ccc2nc(C(=O)O)[nH]c2c1; -182; -178; >99
- O=Cc1ccc2c(c1)=NC(=C(O)O)N=2: O=Cc1ccc2nc(C(=O)O)[nH]c2c1; -110; -111; >99
- O=C(O)C1=Nc2cc(=CO)ccc2=N1: O=Cc1ccc2nc(C(=O)O)[nH]c2c1; -142; -142; >99
- O=Cc1ccc2[nH]c(C(=O)O)nc2c1: O=Cc1ccc2nc(C(=O)O)[nH]c2c1; 1; 1; 38
- C=CCC1=CC1=CO: C=CCC1=CC1C=O; -80; -81; >99
- C=Cc1cccc(C(O)=CCN)c1: C=Cc1cccc(C(=O)CCN)c1; -31; -33; >99
- CC(O)=NC1=NN=C(S(C)(=O)=O)C1: CC(=O)Nc1cc(S(C)(=O)=O)[nH]n1; -90; -93; >99
- CC(=O)Nc1cc(S(C)(=O)=O)n[nH]1: CC(=O)Nc1cc(S(C)(=O)=O)[nH]n1; 0; -1; 61
- C=C(O)N=c1cc(S(C)(=O)=O)[nH][nH]1: CC(=O)Nc1cc(S(C)(=O)=O)[nH]n1; -185; -189; >99
- C=C(O)N=C1CC(S(C)(=O)=O)=NN1: CC(=O)Nc1cc(S(C)(=O)=O)[nH]n1; -158; -160; >99